## Reaction thermochemistry (computed, isolated molecules, 298.15 K, ±3 kJ/mol)

| reaction | heat of reaction (kJ/mol) |
| --- | --- |
| CCc1cccc(S(=O)(=O)NCS)c1 + nitric acid (O[N+](=O)[O-]) = CCc1cccc(S(=O)(=O)NCS)c1[N+](=O)[O-] + water (O) | -98 |
| CCc1cccc(S(=O)(=O)NCS)c1 + chlorine (ClCl) = CC(Cl)c1cccc(S(=O)(=O)NCS)c1 + hydrogen chloride (Cl) | -124 |
| CCc1cccc(S(=O)(=O)NCS)c1 + methane (C) = ethane (CC) + Cc1cccc(S(=O)(=O)NCS)c1 | 9 |
| CCc1cccc(S(=O)(=O)NCS)c1 + chlorine (ClCl) = CCc1ccc(Cl)c(S(=O)(=O)NCS)c1 + hydrogen chloride (Cl) | -108 |
| CSC1CCC(C2CC2)CC1 + chlorine (ClCl) = CSC1CCC(C2CC2)C(Cl)C1 + hydrogen chloride (Cl) | -133 |
| CSC1CCC(C2CC2)CC1 + hydrogen peroxide (OO) = CS(=O)C1CCC(C2CC2)CC1 + water (O) | -219 |
| CSC1CCC(C2CC2)CC1 + hydrogen ([H][H]) = CSC1CCC(C(C)C)CC1 | -149 |
| CSC1CCC(C2CC2)CC1 + chlorine (ClCl) = CSC1(Cl)CCC(C2CC2)CC1 + hydrogen chloride (Cl) | -134 |
| N#CCNS(=O)(=O)c1cccc(Br)c1 + chlorine (ClCl) = N#CC(Cl)NS(=O)(=O)c1cccc(Br)c1 + hydrogen chloride (Cl) | -101 |
| N#CCNS(=O)(=O)c1cccc(Br)c1 + nitric acid (O[N+](=O)[O-]) = N#CCNS(=O)(=O)c1cc(Br)cc([N+](=O)[O-])c1 + water (O) | -112 |
| N#CCNS(=O)(=O)c1cccc(Br)c1 + water (O) = NC(=O)CNS(=O)(=O)c1cccc(Br)c1 | -93 |
| N#CCNS(=O)(=O)c1cccc(Br)c1 + methane (C) = hydrogen cyanide (C#N) + CCNS(=O)(=O)c1cccc(Br)c1 | 18 |
| C=CC(CF)OC(=O)COc1ccccc1 + chlorine (ClCl) = C=CC(Cl)(CF)OC(=O)COc1ccccc1 + hydrogen chloride (Cl) | -114 |
| C=CC(CF)OC(=O)COc1ccccc1 + nitric acid (O[N+](=O)[O-]) = C=CC(CF)OC(=O)COc1cccc([N+](=O)[O-])c1 + water (O) | -129 |
| C=CC(CF)OC(=O)COc1ccccc1 + bromine (BrBr) = O=C(COc1ccccc1)OC(CF)C(Br)CBr | -122 |
| C=CC(CF)OC(=O)COc1ccccc1 + hydrogen ([H][H]) = CCC(CF)OC(=O)COc1ccccc1 | -134 |
| CC(=O)NN1CCOC(S(C)(=O)=O)C1 + methane (C) = ethane (CC) + CS(=O)(=O)C1CN(NC=O)CCO1 | 48 |
| CC(=O)NN1CCOC(S(C)(=O)=O)C1 + chlorine (ClCl) = CC(=O)NN1CCOC(S(C)(=O)=O)C1Cl + hydrogen chloride (Cl) | -128 |
| CC(=O)NN1CCOC(S(C)(=O)=O)C1 + chlorine (ClCl) = CC(=O)NN1CCOC(Cl)(S(C)(=O)=O)C1 + hydrogen chloride (Cl) | -124 |
| CC(=O)NN1CCOC(S(C)(=O)=O)C1 + water (O) = acetic acid (CC(=O)O) + CS(=O)(=O)C1CN(N)CCO1 | 11 |
| Cc1cc(Br)nc(S(C)(=O)=O)c1 + hydrogen chloride (Cl) = Cc1cc(Cl)nc(S(C)(=O)=O)c1 + hydrogen bromide (Br) | 2 |
| Cc1cc(Br)nc(S(C)(=O)=O)c1 + chlorine (ClCl) = CS(=O)(=O)c1cc(CCl)cc(Br)n1 + hydrogen chloride (Cl) | -103 |
| Cc1cc(Br)nc(S(C)(=O)=O)c1 + nitric acid (O[N+](=O)[O-]) = Cc1cc(Br)nc(S(C)(=O)=O)c1[N+](=O)[O-] + water (O) | -77 |
| Cc1cc(Br)nc(S(C)(=O)=O)c1 + chlorine (ClCl) = Cc1cc(Br)nc(S(=O)(=O)CCl)c1 + hydrogen chloride (Cl) | -97 |